# Proton affinities, computed (gas phase, 298.15 K, from a machine-learned potential, ±0.5 kcal/mol)

## C=CCNC(=O)CF

| ion formed | atom | proton affinity (kcal/mol) |
| --- | --- | --- |
| C=CCNC(=[OH+])CF | O | 208.6 |

## C=CCNC(=O)COC

| ion formed | atom | proton affinity (kcal/mol) |
| --- | --- | --- |
| C=CCNC(=[OH+])COC | O | 216.2 |

## C=CCNC(=O)CSC

| ion formed | atom | proton affinity (kcal/mol) |
| --- | --- | --- |
| C=CCNC(=[OH+])CSC | O | 216.3 |

## CC#CCC(=O)NCF

| ion formed | atom | proton affinity (kcal/mol) |
| --- | --- | --- |
| CC#CCC(=[OH+])NCF | O | 205.8 |

## CC#CCNC(=O)CO

| ion formed | atom | proton affinity (kcal/mol) |
| --- | --- | --- |
| CC#CCNC(=[OH+])CO | O | 216.8 |

## CC#CCNC(C)=O

| ion formed | atom | proton affinity (kcal/mol) |
| --- | --- | --- |
| CC#CCNC(C)=[OH+] | O | 216.4 |

## CC(=O)CC(=O)NCN

| ion formed | atom | proton affinity (kcal/mol) |
| --- | --- | --- |
| CC(=O)CC(=O)NC[NH3+] | N | 223.7 |
| CC(=O)CC(=[OH+])NCN | O | 223.7 |

## CC(=O)CCNC(C)=O

| ion formed | atom | proton affinity (kcal/mol) |
| --- | --- | --- |
| CC(=O)CCNC(C)=[OH+] | O | 219.1 |